# Geometry, computed (isolated molecules, Å, at the energy minimum)

15
C5H5FN2OS
H -0.0253 -2.1379 3.2703
C 0.8282 1.1383 -0.0417
O -1.5366 -0.5600 -2.3541
C -0.0926 0.2579 -0.5938
C -0.6224 0.4357 -1.9931
S -0.7357 -2.3563 2.1591
H -1.6167 -1.1463 -1.5902
C 1.2187 0.8377 1.2485
F 2.0956 1.6225 1.8546
N -0.5575 -0.7928 0.0824
H -1.0937 1.4208 -2.0588
C -0.0938 -0.9625 1.3207
N 0.7885 -0.1854 1.9501
H 1.2173 1.9936 -0.5706
H 0.2261 0.4345 -2.6835
SMILES: OCc1cc(F)nc(S)n1

44
C18H20N4OS
H 0.0079 -0.5828 3.1356
C 0.5310 -1.9361 -4.6415
C -0.5325 -1.3810 0.5354
C -0.1018 -2.9969 -0.8875
H -1.0549 0.8277 3.0741
S 1.4620 -2.2922 -0.7326
C 1.3832 1.8287 2.6490
H -2.7327 -0.5192 3.9753
C -0.4754 -0.0828 -3.3164
C 0.6091 0.9402 1.7248
H 1.9217 3.7557 3.3147
C -0.5051 -1.1613 -4.3103
C -2.3733 -1.5043 2.2101
N -1.6727 0.4597 -3.0535
H -0.2598 -3.8465 -1.5336
C 0.5914 1.3313 -1.7236
C -0.6887 1.8527 -1.5182
N -1.0410 -2.4411 -0.1832
H 1.5093 2.6340 -0.2915
H 2.5719 2.1480 -1.6155
H 0.7400 3.6906 1.8976
C -0.4680 0.1412 2.4639
H 2.0004 1.3277 3.3894
N -1.7742 1.4401 -2.1629
H -1.9684 0.1430 0.9292
C 0.6941 0.3468 -2.6813
H 1.5070 -1.8244 -4.1891
H 1.6525 -0.0929 -2.9223
N -3.2166 -0.7216 3.1112
C 2.4086 0.6955 -0.0989
H -1.8157 -2.3037 2.7146
O 3.5451 0.3334 -0.3038
C -1.3833 -0.5961 1.4878
C 0.7975 -1.1316 0.3515
H -0.8584 2.6516 -0.8064
H -4.0419 -1.2478 3.3613
H 2.2991 -0.4096 1.6799
C 1.7884 1.8045 -0.9423
C 1.5692 -0.0021 0.9744
H -1.4738 -1.3115 -4.7682
H 0.0864 1.5674 0.9995
H 0.4205 -2.7140 -5.3819
H -3.0089 -1.9802 1.4671
C 1.3508 3.1602 2.6177
SMILES: C=Cc1cc(CC(=O)[C@@H]2c3scnc3[C@@H](CN)C[C@H]2C=C)cnn1

42
C15H24N2S
C -2.0287 4.4193 0.7367
C -1.0587 0.8344 0.0018
H -2.5641 4.7815 1.6134
C -0.1316 -1.3329 2.0527
C 0.3980 -3.7014 0.9124
H 1.4318 -4.9292 -3.2229
C 0.8465 -1.4511 -0.3274
H 0.1653 1.2849 1.7167
H -1.2702 -1.9068 -0.4698
C 1.3593 -3.6903 -1.3248
S 0.4330 -2.9682 2.5536
H -2.5434 2.5758 1.4124
C -0.9537 0.0469 -1.2996
H 1.0104 1.3140 0.1808
C 1.2818 -2.9302 -0.0730
H 1.7606 -0.6244 1.4373
H 2.2857 -2.8861 0.3582
C -1.4595 2.2762 -0.2717
H -1.9145 0.0510 -1.8187
C 0.7583 -0.6669 1.0023
H -2.6736 4.5768 -0.1370
H -0.6283 -3.7664 0.5507
H -0.6282 2.7753 -0.7780
H -0.4232 -1.9275 -2.0012
H 3.6807 0.1536 -1.6704
C -0.5060 -1.3903 -1.0550
H -2.3122 2.2947 -0.9680
H -0.3941 5.0230 -0.3206
N -0.8522 5.2395 0.5536
C 1.9049 -0.8797 -1.2513
C 0.2650 0.7671 0.7619
H 0.7771 -4.7167 1.0150
H -0.1892 5.0421 1.2921
C 2.9631 -0.1425 -0.9186
H -1.8502 0.3808 0.6114
H -0.2347 0.5460 -1.9575
H -0.1298 -0.7251 2.9579
H 1.7931 -1.1747 -2.2901
H 3.1527 0.1868 0.0937
N -1.7460 3.0035 0.9569
H -1.1657 -1.4118 1.7174
C 1.3908 -4.3509 -2.3335
SMILES: C#C[C@@H]1CSC[C@@H]2C[C@@H](CNCN)CC[C@@]21C=C